## Computed geometry of OC[C@@](CCl)(NC[C@@]12CCC[C@H]1C[C@@H]1C[C@@H]12)[C@@H]1CCSC1, C17H28ClNOS (isolated molecules, Å, at the energy minimum)

Rotational constants (GHz): 0.354, 0.171, 0.163

49
OC[C@@](CCl)(NC[C@@]12CCC[C@H]1C[C@@H]1C[C@@H]12)[C@@H]1CCSC1 C17H28ClNOS
H -1.067 0.340 1.929
O -2.831 1.114 -1.477
H -2.037 0.679 -1.823
H -0.158 0.948 -2.834
H -1.726 -2.618 2.111
H 1.513 1.008 -3.376
H 3.587 -2.239 -2.184
H -3.797 0.850 0.288
H 3.842 -0.465 -2.448
C -1.750 -0.493 1.733
H -2.254 1.694 0.424
H 3.269 -1.869 0.254
H 3.197 1.248 -1.782
C 2.548 1.219 -0.902
C -2.962 -0.270 2.639
C -0.885 -1.522 3.755
S -2.413 -0.701 4.324
H -0.127 -1.960 1.767
H 0.717 0.029 0.709
H 1.284 -1.890 -1.447
H 1.457 2.787 0.142
C 1.343 0.366 -1.328
H -0.755 -2.447 4.310
C 1.981 2.625 -0.801
C 0.857 1.183 -2.522
H 4.333 0.667 0.241
C 1.937 -1.029 -1.391
C 0.996 2.652 -2.013
H -3.300 0.764 2.637
H -0.120 1.362 -0.081
H 2.746 3.395 -0.881
N -0.862 -0.492 -0.628
H 1.368 3.299 -2.805
C 3.344 -1.233 -1.876
Cl -2.248 -3.161 -0.486
H -3.825 -1.691 0.429
H 0.026 3.048 -1.716
H 2.825 0.472 1.131
C -2.775 0.879 -0.092
H -3.394 -1.273 -1.239
H -0.563 -1.452 -0.730
H -3.799 -0.912 2.365
C 0.262 0.353 -0.234
C -2.054 -0.451 0.223
C -3.003 -1.549 -0.265
C -1.077 -1.756 2.265
C 3.101 -1.028 -0.403
C 3.283 0.389 0.144
H -0.033 -0.871 3.947